Heats of reaction, calculated (isolated molecules, 298.15 K, ±3 kJ/mol)

| reaction | type | heat of reaction (kJ/mol) | Gibbs energy of reaction (kJ/mol) |
| --- | --- | --- | --- |
| C=CC(C=C)OC(C)=N + hydrogen chloride (Cl) -> C=CC(OC(C)=N)C(C)Cl | addition of hydrogen chloride to the C=C bond | -78 | -32 |
| C=CC(C=C)OC(C)=N + water (O) -> C=CC(OC(C)=N)C(C)O | addition of water to the C=C bond | -64 | -13 |
| CC(=O)NCCC(=O)O + water (O) -> acetic acid (CC(=O)O) + NCCC(=O)O | hydrolysis of the C(=O)-N bond | 28 | 23 |
| CC(=O)NCCC(=O)O + methane (C) -> propionic acid (CCC(=O)O) + N-methylacetamide (CNC(C)=O) | exchange of groups with methane | 27 | 12 |
| CC#CC1C=CNC=C1 + hydrogen ([H][H]) -> CC=CC1C=CNC=C1 | hydrogenation of the C#C bond to C=C | -169 | -129 |
| CC#CC1C=CNC=C1 + chlorine (ClCl) -> ClCC#CC1C=CNC=C1 + hydrogen chloride (Cl) | chlorination of a saturated carbon | -104 | -100 |
| [N-]=[N+]=NC(=O)CCCN + methane (C) -> CC(=O)N=[N+]=[N-] + CCCN | exchange of groups with methane | 15 | 4 |
| [N-]=[N+]=NC(=O)CCCN + methane (C) -> CCC(=O)N=[N+]=[N-] + ethylamine (CCN) | exchange of groups with methane | 14 | 4 |